**Dissociation curves (computed, isolated molecules, molecules kept rigid in the shapes that they have in contact, zero with the same shapes far apart, ±0.1 kcal/mol)**

C#CCC(C)C and c1ccsc1, C···S

{"distance_angstrom": 3.34, "interaction_energy_kcal_per_mol": -1.4}
{"distance_angstrom": 3.54, "interaction_energy_kcal_per_mol": -2.8}
{"distance_angstrom": 3.74, "interaction_energy_kcal_per_mol": -3.1}
{"distance_angstrom": 3.94, "interaction_energy_kcal_per_mol": -2.9}
{"distance_angstrom": 4.14, "interaction_energy_kcal_per_mol": -2.6}
{"distance_angstrom": 4.44, "interaction_energy_kcal_per_mol": -2.0}
{"distance_angstrom": 4.74, "interaction_energy_kcal_per_mol": -1.4}
{"distance_angstrom": 5.24, "interaction_energy_kcal_per_mol": -0.8}
{"distance_angstrom": 5.74, "interaction_energy_kcal_per_mol": -0.5}
{"distance_angstrom": 6.74, "interaction_energy_kcal_per_mol": -0.2}
{"distance_angstrom": 7.74, "interaction_energy_kcal_per_mol": -0.1}
{"distance_angstrom": 9.74, "interaction_energy_kcal_per_mol": 0.0}

C=CC=C=CC and C=C, C···C

{"distance_angstrom": 3.19, "interaction_energy_kcal_per_mol": -1.3}
{"distance_angstrom": 3.39, "interaction_energy_kcal_per_mol": -2.2}
{"distance_angstrom": 3.59, "interaction_energy_kcal_per_mol": -2.5}
{"distance_angstrom": 3.79, "interaction_energy_kcal_per_mol": -2.3}
{"distance_angstrom": 3.99, "interaction_energy_kcal_per_mol": -2.0}
{"distance_angstrom": 4.29, "interaction_energy_kcal_per_mol": -1.6}
{"distance_angstrom": 4.59, "interaction_energy_kcal_per_mol": -1.2}
{"distance_angstrom": 5.09, "interaction_energy_kcal_per_mol": -0.7}
{"distance_angstrom": 5.59, "interaction_energy_kcal_per_mol": -0.4}
{"distance_angstrom": 6.59, "interaction_energy_kcal_per_mol": -0.2}
{"distance_angstrom": 7.59, "interaction_energy_kcal_per_mol": -0.1}
{"distance_angstrom": 9.59, "interaction_energy_kcal_per_mol": 0.0}